Calculated geometry (gas phase, Å, at the energy minimum):

22
C7H12N2S
H -1.1085 -1.9905 0.3230
C -2.8650 0.3489 -1.5435
H -2.5460 1.3885 -1.5611
H 0.4057 -1.4396 2.2399
C -0.6235 -1.0196 0.3986
C 0.6480 -1.1240 1.2254
S -1.5502 -0.7701 -2.0813
H 2.0865 1.6944 -0.1709
C 1.6299 0.7050 -0.1817
H -0.3353 1.5095 -0.5216
H 0.7338 0.9570 1.7556
N 3.6137 0.0551 2.5916
C 2.6193 0.1385 2.0069
H -3.2450 0.0846 -0.5593
H -1.3235 -0.3299 0.8954
N -0.3114 -0.5659 -0.9525
H -3.6649 0.2183 -2.2711
C 1.3700 0.2256 1.2486
H 1.3063 -1.8739 0.7860
H 0.5115 1.0232 -1.9975
H 2.3229 0.0182 -0.6686
C 0.3257 0.7467 -0.9619

Structure: CSN1CCC(C#N)CC1

30
C9H19NS
H 1.2524 -2.4857 -0.7884
C 0.9662 2.0974 0.1888
H -1.9400 -0.9853 0.2151
C 1.2256 -0.3553 -0.4256
H -1.3172 1.0233 1.4400
C -1.9281 -3.8491 -0.5168
C 0.2527 0.7567 -0.0348
H 1.7224 -0.1231 -1.3676
H 0.1474 0.2587 2.0544
H -0.1738 -1.6489 -1.4201
S -0.6691 -3.6566 0.7682
N -0.1655 -2.0506 0.6578
H 2.5479 1.8444 -1.3008
H -0.5102 3.0000 1.5265
C 0.5306 -1.6993 -0.5747
C -1.1749 -1.0563 1.0043
H 1.6738 1.9531 1.0132
C -0.0081 3.2040 0.5832
H 0.5170 4.1532 0.6874
H 2.2066 3.5147 -0.8735
C 1.7514 2.5390 -1.0431
C -0.5312 0.3079 1.1981
H -2.2558 -4.8852 -0.4443
H -1.6677 -1.3836 1.9182
H -0.7721 3.3297 -0.1875
H 1.0869 2.6284 -1.9055
H -2.7843 -3.2008 -0.3443
H 1.9978 -0.4413 0.3442
H -0.4597 0.8918 -0.8612
H -1.5211 -3.6812 -1.5114

Structure: CSN1CCC(C(C)C)CC1

23
C7H13NOS
C -2.5922 1.4712 -1.1653
H 2.5540 0.1538 -0.8969
C -0.9321 -0.7148 0.5721
H 2.6414 1.1998 1.2735
C 0.4262 0.2165 -1.2020
H -1.8165 2.2003 -1.3886
C 0.2743 -1.4006 1.1994
H 0.4784 0.3121 -2.2846
H -2.8282 1.4838 -0.1039
C 1.7530 0.6152 1.5838
C 1.5741 -0.6895 0.8464
H 0.3406 1.2299 -0.7781
H 2.4299 -1.3006 1.1562
C 1.6794 -0.4580 -0.6634
N -0.7477 -0.5865 -0.8746
H 0.3253 -2.4268 0.8334
H 1.8043 -1.4188 -1.1633
S -2.1448 -0.1861 -1.7355
H -3.4882 1.7334 -1.7261
O 1.0294 1.0286 2.4568
H -1.0750 0.2682 1.0388
H 0.1457 -1.4275 2.2812
H -1.8312 -1.3038 0.7409

Structure: CSN1CCC(C=O)CC1

26
C7H16N2S
H 1.9126 -0.4558 0.7537
H -2.6948 -3.6636 -1.8725
H 1.1411 -2.0290 -0.9751
H -1.5551 -2.4440 -2.4580
H 2.1128 0.2819 -0.8341
N -0.4776 -1.6155 0.2506
S -1.2402 -3.0715 -0.1291
H -2.0974 -0.9434 1.3535
C -0.5793 0.5985 1.2838
H 0.0486 -0.8019 -1.6334
C -1.3734 -0.5342 0.6514
C 0.5278 -1.1692 -0.7122
H -2.9527 -1.9642 -1.4555
H 0.6370 2.9582 1.4168
C 1.3222 2.2110 0.9970
H 2.9031 3.4256 0.5287
C 1.3730 -0.0587 -0.1107
H -1.9277 -0.1435 -0.2165
H -0.1151 0.2327 2.2037
C -2.1962 -2.7271 -1.6262
H 1.8795 1.7828 1.8330
H -1.2612 1.4072 1.5559
H 0.0126 1.5326 -0.5448
C 0.5047 1.1090 0.3418
N 2.2887 2.7767 0.0571
H 1.8070 3.3052 -0.6589

Structure: CSN1CCC(CN)CC1

21
C6H12ClNS
H -2.7047 -0.8119 0.1439
H 1.3401 -0.3806 0.6977
H 2.0355 1.8407 1.3955
H -0.9464 0.6386 1.0619
C -1.0825 0.5947 -0.0265
C -1.7658 -0.7113 -0.3994
H 0.4217 2.5582 1.6568
H 1.7486 3.5487 1.0354
H 0.3678 -1.7489 -1.8442
C 0.4957 -1.7197 -0.7596
Cl -0.7056 -2.1680 1.6452
C 1.1113 -0.3834 -0.3760
C -0.8748 -1.9122 -0.1345
H 1.1585 -2.5349 -0.4722
N 0.1971 0.7031 -0.7260
H -1.3394 -2.8253 -0.4957
H 2.0400 -0.2267 -0.9206
H -1.9888 -0.6990 -1.4687
C 1.3047 2.5542 1.0220
H -1.6994 1.4398 -0.3250
S 0.8864 2.2441 -0.7101

Structure: CSN1CCC(Cl)CC1

29
C8H18N2S
H 1.7386 -0.6256 -0.9739
C 4.0059 1.2176 -0.5255
H -2.0197 -1.4424 2.3261
H 3.9410 1.1688 0.5590
S 2.6799 2.2229 -1.2360
H -2.3722 -1.9893 -1.3539
H -3.5534 -2.2678 -0.0860
H 1.6138 0.6931 1.1287
C -0.4985 0.9714 0.8263
H -0.4596 -1.3290 -1.7303
C -0.7979 -0.3850 0.1934
C 0.9454 1.3930 0.6029
H -2.5897 0.2323 2.1585
H 1.1182 2.3875 1.0097
H 1.3256 0.1950 -2.4859
C 1.0664 0.1170 -1.4317
H 4.9294 1.7268 -0.7975
H -0.6750 0.9473 1.9008
H -3.6672 -1.0970 1.7674
C -2.6341 -0.7590 1.7176
H 4.0238 0.2154 -0.9483
N 1.2515 1.4274 -0.8216
N -2.2149 -0.7299 0.3247
C -0.3737 -0.3445 -1.2723
H -1.8855 -2.8290 0.1345
H -1.0373 0.3378 -1.8071
H -0.1816 -1.1489 0.7091
C -2.5113 -2.0205 -0.2775
H -1.1679 1.7148 0.3889

Structure: CSN1CCC(N(C)C)CC1